**Bond dissociation enthalpy by substituent (calculated, isolated molecules, 298.15 K, ±0.6 kcal/mol)**

substituent	molecule	product	bond dissociation enthalpy (kcal/mol)
dimethylamino	C#CCCc1cccc(N(C)C)c1	C#CCCc1[c]c(N(C)C)ccc1 + [H]	111.2
isopropyl	C#CCCc1cccc(C(C)C)c1	C#CCCc1[c]c(C(C)C)ccc1 + [H]	111.8
methylthio	C#CCCc1cccc(SC)c1	C#CCCc1[c]c(SC)ccc1 + [H]	112.0
vinyl	C#CCCc1cccc(C=C)c1	C#CCCc1[c]c(C=C)ccc1 + [H]	112.1
methyl	C#CCCc1cccc(C)c1	C#CCCc1[c]c(C)ccc1 + [H]	112.4
methoxy	C#CCCc1cccc(OC)c1	C#CCCc1[c]c(OC)ccc1 + [H]	112.5
mercapto	C#CCCc1cccc(S)c1	C#CCCc1[c]c(S)ccc1 + [H]	112.7
hydroxymethyl	C#CCCc1cccc(CO)c1	C#CCCc1[c]c(CO)ccc1 + [H]	113.2
hydroxy	C#CCCc1cccc(O)c1	C#CCCc1[c]c(O)ccc1 + [H]	113.3
methoxycarbonyl	C#CCCc1cccc(C(=O)OC)c1	C#CCCc1[c]c(C(=O)OC)ccc1 + [H]	113.5
carboxy	C#CCCc1cccc(C(=O)O)c1	C#CCCc1[c]c(C(=O)O)ccc1 + [H]	113.7
bromo	C#CCCc1cccc(Br)c1	C#CCCc1[c]c(Br)ccc1 + [H]	113.8
ethynyl	C#CCCc1cccc(C#C)c1	C#CCCc1[c]c(C#C)ccc1 + [H]	113.8
fluoro	C#CCCc1cccc(F)c1	C#CCCc1[c]c(F)ccc1 + [H]	115.1
nitro	C#CCCc1cccc([N+](=O)[O-])c1	C#CCCc1[c]c([N+](=O)[O-])ccc1 + [H]	115.2

substituent	molecule	product	bond dissociation enthalpy (kcal/mol)
amino	NN1CCCCC1	NN1C[CH]CCC1 + [H]	100.2
H	piperidine (C1CCNCC1)	[CH]1CCCNC1 + [H]	100.2
methoxy	CON1CCCCC1	CON1C[CH]CCC1 + [H]	100.2
tert-butyl	CC(C)(C)N1CCCCC1	CC(C)(C)N1C[CH]CCC1 + [H]	100.2
bromo	BrN1CCCCC1	BrN1C[CH]CCC1 + [H]	100.2
cyclopropyl	C1CCN(C2CC2)CC1	[CH]1CCCN(C2CC2)C1 + [H]	100.3
mercapto	SN1CCCCC1	SN1C[CH]CCC1 + [H]	100.3
methyl	CN1CCCCC1	CN1C[CH]CCC1 + [H]	100.3
phenyl	c1ccc(N2CCCCC2)cc1	[CH]1CCCN(c2ccccc2)C1 + [H]	100.3
methoxycarbonyl	COC(=O)N1CCCCC1	COC(=O)N1C[CH]CCC1 + [H]	100.4
acetoxy	CC(=O)ON1CCCCC1	CC(=O)ON1C[CH]CCC1 + [H]	100.4
methylthio	CSN1CCCCC1	CSN1C[CH]CCC1 + [H]	100.4
ethynyl	C#CN1CCCCC1	C#CN1C[CH]CCC1 + [H]	100.4
acetyl	CC(=O)N1CCCCC1	CC(=O)N1C[CH]CCC1 + [H]	100.4
formyl	O=CN1CCCCC1	O=CN1C[CH]CCC1 + [H]	100.5
vinyl	C=CN1CCCCC1	C=CN1C[CH]CCC1 + [H]	100.5
cyano	N#CN1CCCCC1	N#CN1C[CH]CCC1 + [H]	100.6
carbamoyl	NC(=O)N1CCCCC1	NC(=O)N1C[CH]CCC1 + [H]	100.6
trifluoromethyl	FC(F)(F)N1CCCCC1	FC(F)(F)N1C[CH]CCC1 + [H]	100.7
methylsulfonyl	CS(=O)(=O)N1CCCCC1	CS(=O)(=O)N1C[CH]CCC1 + [H]	100.8

substituent	molecule	product	bond dissociation enthalpy (kcal/mol)
H	CNS(=O)(=O)c1cccc([N+](=O)[O-])c1	C[N]S(=O)(=O)c1cccc([N+](=O)[O-])c1 + [H]	100.5
tert-butyl	CC(C)(C)CNS(=O)(=O)c1cccc([N+](=O)[O-])c1	CC(C)(C)C[N]S(=O)(=O)c1cccc([N+](=O)[O-])c1 + [H]	100.6
isopropyl	CC(C)CNS(=O)(=O)c1cccc([N+](=O)[O-])c1	CC(C)C[N]S(=O)(=O)c1cccc([N+](=O)[O-])c1 + [H]	101.0
methylthio	CSCNS(=O)(=O)c1cccc([N+](=O)[O-])c1	CSC[N]S(=O)(=O)c1cccc([N+](=O)[O-])c1 + [H]	101.2
ethyl	CCCNS(=O)(=O)c1cccc([N+](=O)[O-])c1	CCC[N]S(=O)(=O)c1cccc([N+](=O)[O-])c1 + [H]	101.2
hydroxymethyl	O=[N+]([O-])c1cccc(S(=O)(=O)NCCO)c1	O=[N+]([O-])c1cccc(S(=O)(=O)[N]CCO)c1 + [H]	101.6
vinyl	C=CCNS(=O)(=O)c1cccc([N+](=O)[O-])c1	C=CC[N]S(=O)(=O)c1cccc([N+](=O)[O-])c1 + [H]	101.9
trifluoromethyl	O=[N+]([O-])c1cccc(S(=O)(=O)NCC(F)(F)F)c1	O=[N+]([O-])c1cccc(S(=O)(=O)[N]CC(F)(F)F)c1 + [H]	102.8
ethynyl	C#CCNS(=O)(=O)c1cccc([N+](=O)[O-])c1	C#CC[N]S(=O)(=O)c1cccc([N+](=O)[O-])c1 + [H]	103.4
amino	NCNS(=O)(=O)c1cccc([N+](=O)[O-])c1	NC[N]S(=O)(=O)c1cccc([N+](=O)[O-])c1 + [H]	103.6
methylsulfonyl	CS(=O)(=O)CNS(=O)(=O)c1cccc([N+](=O)[O-])c1	CS(=O)(=O)C[N]S(=O)(=O)c1cccc([N+](=O)[O-])c1 + [H]	103.7
carboxy	O=C(O)CNS(=O)(=O)c1cccc([N+](=O)[O-])c1	O=C(O)C[N]S(=O)(=O)c1cccc([N+](=O)[O-])c1 + [H]	103.7
cyano	N#CCNS(=O)(=O)c1cccc([N+](=O)[O-])c1	N#CC[N]S(=O)(=O)c1cccc([N+](=O)[O-])c1 + [H]	103.9
methoxy	COCNS(=O)(=O)c1cccc([N+](=O)[O-])c1	COC[N]S(=O)(=O)c1cccc([N+](=O)[O-])c1 + [H]	104.0
hydroxy	O=[N+]([O-])c1cccc(S(=O)(=O)NCO)c1	O=[N+]([O-])c1cccc(S(=O)(=O)[N]CO)c1 + [H]	105.4
chloro	O=[N+]([O-])c1cccc(S(=O)(=O)NCCl)c1	O=[N+]([O-])c1cccc(S(=O)(=O)[N]CCl)c1 + [H]	105.8
fluoro	O=[N+]([O-])c1cccc(S(=O)(=O)NCF)c1	O=[N+]([O-])c1cccc(S(=O)(=O)[N]CF)c1 + [H]	105.9
acetyl	CC(=O)CNS(=O)(=O)c1cccc([N+](=O)[O-])c1	CC(=O)C[N]S(=O)(=O)c1cccc([N+](=O)[O-])c1 + [H]	106.1
acetamido	CC(=O)NCNS(=O)(=O)c1cccc([N+](=O)[O-])c1	CC(=O)NC[N]S(=O)(=O)c1cccc([N+](=O)[O-])c1 + [H]	107.5
nitro	O=[N+]([O-])CNS(=O)(=O)c1cccc([N+](=O)[O-])c1	O=[N+]([O-])C[N]S(=O)(=O)c1cccc([N+](=O)[O-])c1 + [H]	107.7